**Computed vibrations (isolated molecules, harmonic)**

**Cc1ccc(C2=CCC[C@@H]2N(C)C)cc1, C14H19N**

Frequencies (harmonic, cm-1): 7, 26, 59, 90, 103, 146, 180, 211, 248, 259, 271, 292, 313, 318, 363, 412, 423, 428, 493, 525, 601, 624, 653, 704, 725, 783, 803, 827, 842, 855, 881, 899, 935, 965, 972, 989, 1008, 1010, 1026, 1041, 1063, 1068, 1072, 1090, 1122, 1134, 1173, 1192, 1206, 1213, 1234, 1245, 1267, 1282, 1308, 1317, 1323, 1335, 1340, 1366, 1401, 1416, 1441, 1442, 1469, 1481, 1490, 1496, 1499, 1500, 1508, 1511, 1524, 1553, 1611, 1661, 1675, 2944, 2948, 3024, 3036, 3038, 3061, 3066, 3073, 3078, 3102, 3108, 3114, 3125, 3129, 3168, 3168, 3186, 3193, 3206
Zero-point energy: 8.127 eV
Entropy at 298.15 K (vibrations below 60 cm^-1 counted as 60): 504.6 J/(mol K)
Rotational constants (GHz): 1.210, 0.351, 0.295

**Cc1ccc(C2=CCC[C@@H]2c2ccco2)cc1, C16H16O**

Frequencies (harmonic, cm-1): 17, 30, 37, 50, 85, 112, 146, 174, 227, 268, 292, 302, 346, 388, 410, 436, 510, 575, 596, 610, 642, 651, 684, 723, 743, 772, 802, 819, 823, 842, 849, 869, 877, 886, 902, 928, 951, 963, 983, 988, 1003, 1011, 1029, 1040, 1051, 1064, 1073, 1104, 1136, 1161, 1175, 1200, 1208, 1214, 1245, 1256, 1263, 1285, 1316, 1319, 1328, 1342, 1359, 1370, 1417, 1426, 1443, 1486, 1495, 1501, 1502, 1547, 1555, 1612, 1634, 1662, 1671, 3025, 3038, 3048, 3061, 3084, 3103, 3118, 3127, 3168, 3172, 3189, 3196, 3198, 3257, 3267, 3291
Zero-point energy: 7.511 eV
Entropy at 298.15 K (vibrations below 60 cm^-1 counted as 60): 513.0 J/(mol K)
Rotational constants (GHz): 0.804, 0.307, 0.245